Computed conformers (gas phase, atoms numbered as in the SMILES, hydrogens last, ±0.1 kcal/mol)

c1cc2c(cn1)[C@@H](CC[C@@H]1C[C@H]3CCNC[C@@H]3OCS1)CCO2:

{"conformer": "1", "shape": "C4-C7-C8-C9 -169°; C7-C8-C9-C10 -178°; C8-C9-C10-C11 -172°; C11 on C12 equatorial; O18 on C17 equatorial", "relative_energy_kcal_per_mol": 0.00}
{"conformer": "2", "shape": "C4-C7-C8-C9 -178°; C7-C8-C9-C10 52°; C8-C9-C10-C11 -176°; C11 on C12 equatorial; O18 on C17 equatorial", "relative_energy_kcal_per_mol": 1.67}
{"conformer": "3", "shape": "C4-C7-C8-C9 -62°; C7-C8-C9-C10 -176°; C8-C9-C10-C11 -175°; C11 on C12 equatorial; O18 on C17 equatorial", "relative_energy_kcal_per_mol": 1.91}
{"conformer": "4", "shape": "C4-C7-C8-C9 -172°; C7-C8-C9-C10 175°; C8-C9-C10-C11 -177°; C11 on C12 equatorial; O18 on C17 equatorial", "relative_energy_kcal_per_mol": 2.10}
{"conformer": "5", "shape": "C4-C7-C8-C9 -175°; C7-C8-C9-C10 178°; C8-C9-C10-C11 -60°; C11 on C12 equatorial; O18 on C17 equatorial", "relative_energy_kcal_per_mol": 2.79}

c1cc2c(cn1)[C@@H](CC[C@@H]1C[C@H]3CCNC[C@H]3OCS1)CCO2:

{"conformer": "1", "shape": "C4-C7-C8-C9 65°; C7-C8-C9-C10 -168°; C8-C9-C10-C11 69°; C11 on C12 equatorial; O18 on C17 axial", "relative_energy_kcal_per_mol": 0.00}
{"conformer": "2", "shape": "C4-C7-C8-C9 -50°; C7-C8-C9-C10 87°; C8-C9-C10-C11 -169°; C11 on C12 equatorial; O18 on C17 axial", "relative_energy_kcal_per_mol": 0.37}
{"conformer": "3", "shape": "C4-C7-C8-C9 -63°; C7-C8-C9-C10 -173°; C8-C9-C10-C11 -169°; C11 on C12 equatorial; O18 on C17 axial", "relative_energy_kcal_per_mol": 0.37}
{"conformer": "4", "shape": "C4-C7-C8-C9 -179°; C7-C8-C9-C10 51°; C8-C9-C10-C11 -180°; C11 on C12 equatorial; O18 on C17 axial", "relative_energy_kcal_per_mol": 0.69}
{"conformer": "5", "shape": "C4-C7-C8-C9 -69°; C7-C8-C9-C10 -179°; C8-C9-C10-C11 -70°; C11 on C12 equatorial; O18 on C17 axial", "relative_energy_kcal_per_mol": 1.65}

c1cc2c(cn1)[C@@H](CC[C@H]1C[C@@H]3CCNC[C@@H]3OCS1)CCO2:

{"conformer": "1", "shape": "C4-C7-C8-C9 54°; C7-C8-C9-C10 176°; C8-C9-C10-C11 170°; C11 on C12 equatorial; O18 on C17 axial", "relative_energy_kcal_per_mol": 0.00}
{"conformer": "2", "shape": "C4-C7-C8-C9 -62°; C7-C8-C9-C10 -61°; C8-C9-C10-C11 175°; C11 on C12 equatorial; O18 on C17 axial", "relative_energy_kcal_per_mol": 0.20}
{"conformer": "3", "shape": "C4-C7-C8-C9 -177°; C7-C8-C9-C10 177°; C8-C9-C10-C11 171°; C11 on C12 equatorial; O18 on C17 axial", "relative_energy_kcal_per_mol": 0.59}
{"conformer": "4", "shape": "C4-C7-C8-C9 63°; C7-C8-C9-C10 -171°; C8-C9-C10-C11 172°; C11 on C12 equatorial; O18 on C17 axial", "relative_energy_kcal_per_mol": 1.81}

c1cc2c(cn1)[C@@H]1CCC[C@@H]1C2:

{"conformer": "1", "shape": "differs in other angles", "relative_energy_kcal_per_mol": 0.00}
{"conformer": "2", "shape": "differs in other angles", "relative_energy_kcal_per_mol": 0.19}

c1cc2c(cn1)[C@@H]1CCCC[C@H]1O2:

{"conformer": "1", "shape": "C4 on C7 equatorial; O13 on C12 equatorial", "relative_energy_kcal_per_mol": 0.00}
{"conformer": "2", "shape": "differs in other angles", "relative_energy_kcal_per_mol": 4.76}

c1cc2c(cn1)[C@@H]1CCCC[C@@H]1S2:

{"conformer": "1", "shape": "C4 on C7 equatorial; S13 on C12 axial", "relative_energy_kcal_per_mol": 0.00}
{"conformer": "2", "shape": "differs in other angles", "relative_energy_kcal_per_mol": 3.69}
{"conformer": "3", "shape": "differs in other angles", "relative_energy_kcal_per_mol": 4.01}